# Calculated reaction enthalpies from bond strengths (gas phase, 298.15 K, bond dissociation enthalpies in kcal/mol, ±0.5 kcal/mol)

CCc1cc(Br)ccn1 + [H][H] (hydrogen) → CC (ethane) + Brc1ccncc1; broken C-C in CCc1cc(Br)ccn1 99.4, H-H in [H][H] (hydrogen) 104.1; formed C-H in CC (ethane) 101.0, C-H in Brc1ccncc1 107.5; ΔH 203.5 - 208.5 = -5.0 kcal/mol

N#Cc1ccc(C2C(=O)NC(=O)C2C2CC2)cc1 + [H][H] (hydrogen) → O=C1CC(C2CC2)C(=O)N1 + N#Cc1ccccc1 (benzonitrile); broken C-C in N#Cc1ccc(C2C(=O)NC(=O)C2C2CC2)cc1 97.3, H-H in [H][H] (hydrogen) 104.1; formed C-H in O=C1CC(C2CC2)C(=O)N1 95.0, C-H in N#Cc1ccccc1 (benzonitrile) 113.2; ΔH 201.4 - 208.2 = -6.8 kcal/mol

CC(=O)C=CC(N)=O + [H][H] (hydrogen) → NC(=O)C=CC=O + C (methane); broken C-C in CC(=O)C=CC(N)=O 85.5, H-H in [H][H] (hydrogen) 104.1; formed C-H in NC(=O)C=CC=O 90.5, C-H in C (methane) 104.7; ΔH 189.6 - 195.2 = -5.6 kcal/mol